Conformers of CCO[C@H]1[C@@H](Cl)S[C@H](C#N)N[C@]2(S(C)(=O)=O)CC[C@]12Cl, calculated (gas phase, atoms numbered as in the SMILES, hydrogens last, ±0.004 eV)

conformer: shape | relative energy (eV)
1: C1-C2-O3-C4 178°; C2-O3-C4-C5 74°; N11-C12-S13-C14 76° | 0.000
2: C1-C2-O3-C4 173°; C2-O3-C4-C5 77°; N11-C12-S13-C14 90° | 0.009
3: C1-C2-O3-C4 83°; C2-O3-C4-C5 76°; N11-C12-S13-C14 -174° | 0.077